Molecules relaxed and distorted, calculated positions (Å). Atoms in the order of the SMILES, hydrogens last

# CP(C)/C=C\Br

0.307 eV higher:
14
positions
C -0.108 -0.024 -1.614
P 0.131 0.908 -0.118
C 1.863 0.484 0.203
C -0.591 -0.285 1.068
C -1.937 -0.408 1.247
Br -3.305 0.581 0.337
H 0.435 0.446 -2.446
H 0.193 -1.071 -1.552
H -1.218 -0.050 -1.917
H 2.133 0.830 1.216
H 2.105 -0.559 0.130
H 2.561 0.918 -0.512
H 0.020 -0.829 1.769
H -2.281 -1.067 1.972

Relaxed:
14
positions
C -0.119 -0.015 -1.641
P 0.147 0.914 -0.075
C 1.898 0.455 0.241
C -0.634 -0.232 1.102
C -1.942 -0.381 1.295
Br -3.239 0.565 0.302
H 0.419 0.492 -2.442
H 0.232 -1.044 -1.568
H -1.179 -0.013 -1.887
H 2.193 0.801 1.232
H 2.064 -0.620 0.172
H 2.531 0.958 -0.489
H 0.010 -0.827 1.743
H -2.382 -1.051 2.017

# O=[N+]([O-])[C@@H]1CC[C@@H](B(O)O)CC1

Relaxed:
24
positions
O -2.302 0.182 2.889
N -2.104 1.128 2.141
O -2.580 2.246 2.281
C -1.188 0.904 0.972
C -1.665 -0.281 0.152
C -0.716 -0.507 -1.021
C 0.732 -0.709 -0.553
B 1.693 -1.006 -1.773
O 1.299 -1.936 -2.685
O 2.897 -0.390 -1.975
C 1.175 0.466 0.323
C 0.225 0.696 1.495
H -1.253 1.829 0.400
H -1.685 -1.163 0.794
H -2.681 -0.104 -0.203
H -1.042 -1.371 -1.598
H -0.764 0.354 -1.695
H 0.742 -1.611 0.073
H 1.949 -2.053 -3.381
H 3.111 0.258 -1.305
H 1.220 1.379 -0.283
H 2.179 0.297 0.719
H 0.535 1.562 2.082
H 0.225 -0.176 2.152

4.926 eV higher:
24
positions
O -2.150 0.147 2.947
N -2.166 0.964 2.164
O -2.524 2.243 2.275
C -1.366 0.864 0.883
C -1.629 -0.237 0.237
C -0.630 -0.564 -1.088
C 0.820 -0.711 -0.634
B 1.716 -0.949 -1.765
O 1.414 -1.968 -2.588
O 2.985 -0.443 -1.854
C 1.126 0.451 0.350
C 0.317 0.597 1.564
H -1.405 1.798 0.514
H -1.700 -1.111 0.752
H -2.706 0.021 -0.182
H -1.002 -1.419 -1.446
H -0.752 0.306 -1.561
H 0.724 -1.568 0.128
H 1.950 -2.019 -3.452
H 3.106 0.349 -1.326
H 1.232 1.390 -0.390
H 2.080 0.348 0.834
H 0.451 1.428 2.156
H 0.177 -0.154 2.277

# CO/C(O)=C\C(=O)CCc1ccccc1

2.567 eV higher:
29
positions
C -2.144 -1.427 0.634
O -0.719 -1.437 1.097
C 0.118 -2.109 0.361
O -0.491 -3.208 -0.293
C 1.351 -1.814 0.405
C 2.185 -0.792 0.996
O 3.406 -0.711 0.662
C 1.516 0.377 1.740
C 1.421 1.595 0.972
C 0.363 1.532 -0.129
C 0.707 1.038 -1.340
C -0.308 0.859 -2.394
C -1.549 1.309 -2.149
C -1.926 1.814 -0.872
C -0.977 1.990 0.181
H -2.644 -0.700 1.254
H -2.230 -1.192 -0.476
H -2.567 -2.440 0.780
H 0.237 -3.517 -0.782
H 2.088 -2.712 -0.144
H 0.612 0.025 2.121
H 2.294 0.450 2.629
H 1.133 2.421 1.717
H 2.426 1.820 0.525
H 1.659 0.619 -1.595
H 0.006 0.410 -3.326
H -2.255 1.151 -2.888
H -2.914 2.143 -0.608
H -1.146 2.349 1.049

Relaxed:
29
positions
C -2.121 -1.428 0.603
O -0.752 -1.364 1.024
C 0.128 -2.109 0.370
O -0.447 -3.129 -0.296
C 1.463 -1.899 0.373
C 2.219 -0.786 0.929
O 3.416 -0.703 0.687
C 1.579 0.300 1.775
C 1.429 1.601 0.968
C 0.387 1.513 -0.114
C 0.697 0.981 -1.366
C -0.278 0.867 -2.351
C -1.580 1.291 -2.102
C -1.899 1.829 -0.860
C -0.922 1.935 0.125
H -2.630 -0.684 1.204
H -2.202 -1.169 -0.450
H -2.536 -2.415 0.785
H 0.238 -3.600 -0.777
H 2.070 -2.615 -0.166
H 0.619 -0.005 2.179
H 2.273 0.481 2.595
H 1.166 2.406 1.655
H 2.400 1.844 0.534
H 1.710 0.660 -1.569
H -0.018 0.458 -3.318
H -2.335 1.212 -2.872
H -2.905 2.171 -0.659
H -1.173 2.358 1.090

# N#CCN(C=O)CB(O)O

0.428 eV higher:
17
positions
N 0.366 -1.380 -3.442
C 0.809 -0.988 -2.450
C 1.350 -0.487 -1.174
N 0.389 0.313 -0.454
C 0.446 1.612 -0.327
O -0.240 2.396 0.199
C -0.836 -0.335 0.045
B -0.978 -0.310 1.634
O -1.183 -1.504 2.254
O -0.919 0.831 2.354
H 1.657 -1.341 -0.570
H 2.235 0.112 -1.380
H 1.440 2.020 -0.879
H -1.692 0.171 -0.409
H -0.836 -1.358 -0.324
H -1.298 -1.391 3.200
H -0.798 1.599 1.773

Relaxed:
17
positions
N 0.366 -1.380 -3.442
C 0.809 -0.988 -2.450
C 1.350 -0.487 -1.174
N 0.389 0.313 -0.454
C 0.536 1.649 -0.378
O -0.240 2.396 0.199
C -0.836 -0.335 0.045
B -0.978 -0.310 1.634
O -1.183 -1.504 2.254
O -0.919 0.831 2.354
H 1.657 -1.341 -0.570
H 2.235 0.112 -1.380
H 1.440 2.020 -0.879
H -1.692 0.171 -0.409
H -0.836 -1.358 -0.324
H -1.298 -1.391 3.200
H -0.798 1.599 1.773

# C[S@](=O)C[C@@H](O)[N+](=O)[O-]

Relaxed:
16
positions
C 1.146 0.765 -2.101
S 1.019 0.601 -0.324
O 1.951 -0.494 0.074
C -0.624 -0.162 -0.317
C -0.934 -0.735 1.063
O -0.078 -1.701 1.488
N -0.963 0.465 2.032
O -1.941 1.193 1.930
O -0.020 0.625 2.776
H 1.071 -0.222 -2.553
H 0.360 1.428 -2.458
H 2.120 1.200 -2.305
H -1.362 0.589 -0.596
H -0.614 -0.984 -1.033
H -1.955 -1.106 1.101
H 0.827 -1.462 1.218

0.507 eV higher:
16
positions
C 1.070 0.806 -2.088
S 1.014 0.617 -0.326
O 1.921 -0.475 0.047
C -0.603 -0.134 -0.326
C -0.910 -0.755 1.064
O -0.067 -1.731 1.546
N -0.910 0.500 1.982
O -1.943 1.204 1.869
O 0.041 0.709 2.823
H 1.031 -0.224 -2.571
H 0.368 1.470 -2.446
H 2.038 1.265 -2.296
H -1.385 0.528 -0.647
H -0.577 -0.995 -0.957
H -1.925 -1.115 1.119
H 0.824 -1.447 1.265

# Oc1cc(C(F)(F)F)no1

0.981 eV higher:
12
positions
O -0.779 -2.793 0.242
C -0.258 -1.578 0.138
C -0.846 -0.360 0.022
C 0.278 0.496 -0.043
C 0.275 1.991 -0.175
F -0.982 2.438 -0.243
F 0.909 2.389 -1.275
F 0.861 2.578 0.866
N 1.286 -0.054 0.017
O 1.074 -1.478 0.142
H -0.066 -3.436 0.311
H -1.890 -0.119 -0.011

Relaxed:
12
positions
O -0.779 -2.793 0.242
C -0.258 -1.578 0.138
C -0.846 -0.360 0.022
C 0.278 0.496 -0.043
C 0.275 1.991 -0.175
F -0.982 2.438 -0.243
F 0.909 2.389 -1.275
F 0.861 2.578 0.866
N 1.424 -0.129 0.025
O 1.074 -1.478 0.142
H -0.066 -3.436 0.311
H -1.890 -0.119 -0.011

# N#C[C@](N)(CB(O)O)c1ccccc1

Relaxed:
25
positions
N -1.653 2.566 0.669
C -1.029 1.684 0.253
C -0.321 0.549 -0.397
N 0.229 0.953 -1.688
C -1.353 -0.574 -0.627
B -2.567 -0.241 -1.592
O -3.231 0.950 -1.638
O -2.974 -1.227 -2.433
C 0.803 0.059 0.506
C 1.822 -0.713 -0.052
C 2.828 -1.229 0.756
C 2.824 -0.982 2.125
C 1.809 -0.213 2.682
C 0.803 0.307 1.875
H 0.913 1.689 -1.568
H -0.504 1.310 -2.290
H -0.806 -1.430 -1.022
H -1.748 -0.876 0.346
H -2.971 1.593 -0.974
H -3.742 -0.962 -2.945
H 1.822 -0.900 -1.116
H 3.615 -1.824 0.315
H 3.608 -1.384 2.751
H 1.801 -0.012 3.744
H 0.021 0.910 2.319

7.383 eV higher:
25
positions
N -1.535 2.610 0.574
C -1.022 1.672 0.316
C -0.261 0.553 -0.418
N 0.255 0.993 -1.597
C -1.290 -0.424 -0.532
B -2.481 -0.239 -1.580
O -3.287 0.810 -1.661
O -2.924 -1.214 -2.519
C 0.662 -0.009 0.479
C 1.827 -0.740 -0.020
C 2.785 -1.161 0.863
C 2.915 -0.895 2.136
C 1.855 -0.171 2.725
C 0.849 0.432 1.864
H 0.816 1.502 -1.529
H -0.458 1.318 -2.393
H -0.780 -1.507 -0.908
H -1.733 -0.886 0.350
H -2.991 1.582 -0.984
H -3.788 -0.848 -2.881
H 1.948 -0.945 -1.044
H 3.601 -1.873 0.378
H 3.630 -1.381 2.691
H 1.775 0.006 3.783
H 0.181 0.806 2.248

# O=C(O)/C=C/OCC1CC1

Relaxed:
20
positions
O 1.136 -2.315 3.511
C 1.393 -2.363 2.332
O 2.142 -3.359 1.801
C 0.972 -1.411 1.304
C 0.215 -0.370 1.687
O -0.271 0.608 0.924
C 0.071 0.562 -0.464
C -0.538 1.744 -1.138
C -1.978 1.674 -1.554
C -0.893 1.617 -2.593
H 2.376 -3.930 2.543
H 1.287 -1.588 0.290
H -0.066 -0.258 2.725
H 1.159 0.564 -0.556
H -0.314 -0.366 -0.896
H -0.169 2.702 -0.804
H -2.511 0.762 -1.335
H -2.566 2.576 -1.483
H -0.706 0.668 -3.072
H -0.742 2.480 -3.222

0.424 eV higher:
20
positions
O 1.119 -2.329 3.517
C 1.405 -2.356 2.347
O 2.128 -3.386 1.759
C 0.976 -1.428 1.324
C 0.243 -0.353 1.668
O -0.276 0.612 0.930
C 0.108 0.556 -0.448
C -0.565 1.724 -1.181
C -1.978 1.712 -1.539
C -0.907 1.613 -2.588
H 2.347 -3.956 2.553
H 1.290 -1.547 0.269
H -0.086 -0.234 2.730
H 1.179 0.574 -0.550
H -0.301 -0.345 -0.861
H -0.153 2.722 -0.811
H -2.517 0.757 -1.299
H -2.595 2.595 -1.501
H -0.700 0.637 -3.084
H -0.758 2.480 -3.198